## Acidities, calculated (isolated molecules, 298.15 K, machine-learned potential, ±0.4 kcal/mol)

### CC(O)CC1CC1

ion formed	atom	deprotonation enthalpy (kcal/mol)
CC([O-])CC1CC1	O	374.9

### OB(O)C=CC[SiH3]

ion formed	atom	deprotonation enthalpy (kcal/mol)
[O-]B(O)C=CC[SiH3]	O	353.2

### CC#CC(CS)N=O

ion formed	atom	deprotonation enthalpy (kcal/mol)
CC#CC(C[S-])N=O	S	345.5